**Calculated effects of one substituent (gas phase, 298.15 K, from a machine-learned potential, ±2 kJ/mol)**

**Bond dissociation enthalpy**

substituent     molecule                       product                               bond dissociation enthalpy (kJ/mol)
amino           NCC(=O)CCc1ccccc1              NC[C]=O + [CH2]Cc1ccccc1              354.9
tert-butyl      CC(C)(C)CC(=O)CCc1ccccc1       CC(C)(C)C[C]=O + [CH2]Cc1ccccc1       354.9
benzyl          O=C(CCc1ccccc1)CCc1ccccc1      O=[C]CCc1ccccc1 + [CH2]Cc1ccccc1      358.7
acetoxy         CC(=O)OCC(=O)CCc1ccccc1        CC(=O)OC[C]=O + [CH2]Cc1ccccc1        360.1
ethynyl         C#CCC(=O)CCc1ccccc1            C#CC[C]=O + [CH2]Cc1ccccc1            360.8
nitrooxy        O=C(CCc1ccccc1)CO[N+](=O)[O-]  O=[C]CO[N+](=O)[O-] + [CH2]Cc1ccccc1  363.1
carboxy         O=C(O)CC(=O)CCc1ccccc1         O=[C]CC(=O)O + [CH2]Cc1ccccc1         363.5
methylsulfonyl  CS(=O)(=O)CC(=O)CCc1ccccc1     CS(=O)(=O)C[C]=O + [CH2]Cc1ccccc1     376.5

**Oxime formation with NO**

substituent    molecule            product                  reaction enthalpy (kJ/mol)
silyl          O=C([SiH3])C[SiH3]  ON=C([SiH3])C[SiH3] + O  -71.7
carboxy        O=C(O)C(=O)C[SiH3]  O=C(O)C(C[SiH3])=NO + O  -56.1
vinyl          C=CC(=O)C[SiH3]     C=CC(C[SiH3])=NO + O     -54.3
H              O=CC[SiH3]          ON=CC[SiH3] + O          -53.9
chloromethyl   O=C(C[SiH3])CCl     ON=C(C[SiH3])CCl + O     -53.0
hydroxymethyl  O=C(CO)C[SiH3]      OCC(C[SiH3])=NO + O      -38.1